# Isomers, calculated (gas phase, 298.15 K)

## C14H17N5O (±1.3 kJ/mol)

isomer: ΔH relative to the lowest isomer listed (kJ/mol)
C(=C/[C@H]1CCCC[C@@H]1Oc1ccncn1)/c1cn[nH]n1: 9.4
C(=C/[C@H]1CCCC[C@H]1Oc1ccncn1)/c1cn[nH]n1: 4.9
C(=C\[C@H]1CCCC[C@H]1Oc1ccncn1)/c1cn[nH]n1: 4.1
C(=C\[C@H]1CCCC[C@@H]1Oc1ccncn1)/c1cn[nH]n1: 0.0

## C9H15F3N2O (±1 kJ/mol)

FC(F)(F)O[C@H]1CCC[C@@H]2CNCN[C@@H]21: 10.5
FC(F)(F)O[C@H]1CCC[C@H]2CNCN[C@@H]21: 7.2
FC(F)(F)O[C@H]1CCC[C@H]2CNCN[C@H]21: 4.0
FC(F)(F)O[C@H]1CCC[C@@H]2CNCN[C@H]21: 0.0

## C8H14O3 (±0.9 kJ/mol)

O=C[C@H]1CC[C@H](O)C[C@H]1CO: 6.3
O=C[C@H]1CC[C@@H](O)C[C@H]1CO: 4.9
O=C[C@H]1CC[C@H](O)C[C@@H]1CO: 2.9
O=C[C@H]1CC[C@@H](O)C[C@@H]1CO: 0.0

## C4H11N3O2 (±1.7 kJ/mol)

NCCCCN[N+](=O)[O-]: 0.5
CN(C)[C@H](N)C[N+](=O)[O-]: 0.0

## C17H25FNOP (±1.3 kJ/mol)

CP(C)c1ccc2c(c1)O[C@]1(CN)[C@@H](F)CCC[C@@]1(C)C2: 12.9
CP(C)c1ccc2c(c1)O[C@]1(CN)[C@H](F)CCC[C@@]1(C)C2: 12.8
CP(C)c1ccc2c(c1)O[C@]1(CN)[C@H](F)CCC[C@]1(C)C2: 4.8
CP(C)c1ccc2c(c1)O[C@]1(CN)[C@@H](F)CCC[C@]1(C)C2: 0.0

## C10H18BFO4 (±1.1 kJ/mol)

CC(C)(C)[C@]1(F)C[C@@H](B(O)O)C[C@H]1C(=O)O: 19.3
CC(C)(C)[C@]1(F)C[C@H](B(O)O)C[C@H]1C(=O)O: 3.2
CC(C)(C)[C@]1(F)C[C@H](B(O)O)C[C@@H]1C(=O)O: 1.9
CC(C)(C)[C@]1(F)C[C@@H](B(O)O)C[C@@H]1C(=O)O: 0.0

## C10H10O2 (±0.9 kJ/mol)

C#CC/C=C/C=C\C=C/C(=O)O: 13.9
C#CC/C=C/C=C/C=C\C(=O)O: 8.7
C#CC/C=C/C=C\C=C\C(=O)O: 5.9
C#CC/C=C/C=C/C=C/C(=O)O: 0.0

## C15H19ClO (±3 kJ/mol)

C=C[C@H](CCl)C[C@@H](C=C)c1ccc(OC)cc1: 182.5
C=C[C@H](O/C=C/C(C)(C)C)c1ccc(Cl)cc1: 161.1
C=C[C@H](O/C=C\c1ccc(Cl)cc1)C(C)(C)C: 140.8
C=C[C@H]1CCC[C@@H](COc2ccccc2Cl)C1: 96.8
CC(C)(C)[C@H]1CC[C@@H](c2ccc(Cl)cc2)C1=O: 0.0